Distorted molecules, calculated positions (bohr) and forces (hartree/bohr, ±0.00018). Atoms in the order of the SMILES, hydrogens last

**C=C[C@@H](N)C(=O)NCC(=O)O**

Energy above the relaxed shape: 0.0824 hartree

| atom | x (bohr) | y (bohr) | z (bohr) | Fx (hartree/bohr) | Fy (hartree/bohr) | Fz (hartree/bohr) |
| --- | --- | --- | --- | --- | --- | --- |
| C1 | -1.975 | 4.792 | 3.530 | -0.0001 | -0.0010 | 0.0009 |
| C2 | -0.314 | 3.926 | 1.853 | -0.0005 | 0.0030 | -0.0015 |
| C3 | 1.025 | 1.422 | 2.048 | 0.0012 | 0.0057 | -0.0097 |
| N4 | 0.075 | -0.343 | 3.931 | -0.0006 | -0.0020 | -0.0035 |
| C5 | 1.136 | 0.186 | -0.562 | 0.0182 | 0.0436 | -0.0941 |
| O6 | 1.671 | 1.813 | -3.053 | -0.0296 | -0.0898 | 0.1257 |
| N7 | 0.814 | -2.321 | -0.603 | 0.0101 | 0.0403 | -0.0194 |
| C8 | 1.181 | -3.793 | -2.886 | 0.0014 | -0.0052 | -0.0037 |
| C9 | -1.007 | -3.580 | -4.754 | -0.0054 | 0.0094 | -0.0051 |
| O10 | -2.174 | -5.389 | -5.467 | 0.0012 | -0.0035 | 0.0012 |
| O11 | -1.496 | -1.247 | -5.573 | -0.0036 | -0.0134 | 0.0008 |
| H12 | -2.862 | 6.611 | 3.272 | 0.0003 | -0.0003 | -0.0001 |
| H13 | -2.494 | 3.736 | 5.202 | -0.0003 | 0.0000 | 0.0001 |
| H14 | 0.173 | 5.034 | 0.204 | 0.0005 | -0.0012 | -0.0004 |
| H15 | 3.010 | 1.798 | 2.492 | 0.0006 | 0.0003 | -0.0006 |
| H16 | -1.834 | -0.240 | 4.022 | 0.0000 | 0.0003 | -0.0002 |
| H17 | 0.739 | 0.098 | 5.664 | 0.0009 | -0.0001 | -0.0008 |
| H18 | 0.504 | -3.159 | 1.079 | -0.0012 | 0.0012 | 0.0054 |
| H19 | 1.375 | -5.767 | -2.377 | -0.0005 | -0.0004 | 0.0010 |
| H20 | 2.904 | -3.152 | -3.822 | -0.0010 | 0.0013 | 0.0011 |
| H21 | -0.328 | -0.049 | -4.778 | 0.0084 | 0.0118 | 0.0028 |

**C[C@@H](CS)OO**

Energy above the relaxed shape: 0.2259 hartree

| atom | x (bohr) | y (bohr) | z (bohr) | Fx (hartree/bohr) | Fy (hartree/bohr) | Fz (hartree/bohr) |
| --- | --- | --- | --- | --- | --- | --- |
| C1 | 1.537 | -0.729 | 3.165 | -0.1980 | -0.0957 | -0.0439 |
| C2 | -0.043 | 0.163 | 0.230 | -0.0311 | 0.1206 | 0.1045 |
| C3 | 1.506 | 0.910 | -1.778 | 0.0775 | -0.0762 | -0.0331 |
| S4 | 0.416 | 2.248 | -4.440 | -0.0525 | 0.0085 | -0.0572 |
| O5 | -1.634 | -1.409 | -0.718 | -0.0302 | -0.0862 | -0.0202 |
| O6 | -3.431 | -1.777 | 1.272 | -0.1047 | 0.0342 | -0.0792 |
| H7 | -0.648 | -0.851 | 4.331 | 0.0814 | -0.0077 | -0.0291 |
| H8 | 2.146 | 0.917 | 3.180 | 0.0827 | 0.1438 | 0.0232 |
| H9 | 2.241 | -2.239 | 2.118 | 0.0277 | -0.0327 | 0.0114 |
| H10 | -1.455 | 2.062 | 0.591 | 0.0411 | -0.0349 | 0.0096 |
| H11 | 3.125 | 1.904 | -1.428 | 0.0378 | 0.0332 | 0.0285 |
| H12 | 2.439 | -0.924 | -2.414 | -0.0060 | 0.0132 | 0.0041 |
| H13 | -1.154 | 0.240 | -5.102 | 0.0133 | 0.0219 | 0.0017 |
| H14 | -5.132 | -0.866 | -0.241 | 0.0609 | -0.0420 | 0.0798 |

**O=CC/C=C\c1ccccc1**

Energy above the relaxed shape: 0.0505 hartree

| atom | x (bohr) | y (bohr) | z (bohr) | Fx (hartree/bohr) | Fy (hartree/bohr) | Fz (hartree/bohr) |
| --- | --- | --- | --- | --- | --- | --- |
| O1 | 2.594 | -2.058 | 5.481 | 0.0138 | -0.0252 | 0.0024 |
| C2 | 2.468 | -3.934 | 4.152 | -0.0706 | 0.0728 | -0.0309 |
| C3 | 0.224 | -4.101 | 2.180 | -0.0038 | 0.0260 | 0.0163 |
| C4 | 1.146 | -3.946 | -0.524 | 0.0062 | 0.0001 | 0.0097 |
| C5 | 1.064 | -1.825 | -1.963 | 0.0308 | -0.0424 | -0.0710 |
| C6 | 0.144 | 0.704 | -1.680 | -0.0160 | 0.0169 | 0.0790 |
| C7 | 0.305 | 1.833 | 0.819 | -0.0319 | 0.0521 | -0.0426 |
| C8 | -0.824 | 4.346 | 1.212 | 0.0015 | -0.0807 | -0.1025 |
| C9 | -2.127 | 5.373 | -0.896 | 0.0084 | 0.0069 | 0.0252 |
| C10 | -2.313 | 4.150 | -3.230 | -0.0343 | 0.0626 | -0.0075 |
| C11 | -1.287 | 1.898 | -3.549 | 0.0456 | -0.0740 | -0.0528 |
| H12 | 3.798 | -5.330 | 3.873 | 0.0404 | -0.0348 | 0.0083 |
| H13 | -1.191 | -2.470 | 2.539 | 0.0249 | -0.0296 | -0.0004 |
| H14 | -0.660 | -5.906 | 2.576 | -0.0067 | -0.0048 | -0.0050 |
| H15 | 2.031 | -5.716 | -1.257 | -0.0094 | 0.0204 | 0.0006 |
| H16 | 1.786 | -2.140 | -4.062 | -0.0134 | 0.0025 | 0.0435 |
| H17 | 1.285 | 0.972 | 2.324 | 0.0104 | -0.0104 | 0.0120 |
| H18 | -0.768 | 5.161 | 2.914 | 0.0030 | 0.0334 | 0.0603 |
| H19 | -2.964 | 7.229 | -0.713 | -0.0011 | 0.0003 | 0.0010 |
| H20 | -3.311 | 5.107 | -4.847 | 0.0111 | -0.0111 | 0.0221 |
| H21 | -1.212 | 0.898 | -5.488 | -0.0088 | 0.0190 | 0.0325 |